# Conformers, calculated (gas phase, atoms numbered as in the SMILES, hydrogens last, ±0.4 kJ/mol)

## CC(C)c1cccc(C(=O)OCC(N)=O)c1

| conformer | shape | ΔE (kJ/mol) |
| --- | --- | --- |
| 1 | C1-C2-C4-C5 -59°; C7-C8-C9-O10 -179°; C8-C9-O11-C12 176°; C9-O11-C12-C13 88°; O11-C12-C13-N14 -58°; hydrogen bond N14-H···O10 2.06 Å | 0.00 |
| 2 | C1-C2-C4-C5 62°; C7-C8-C9-O10 0°; C8-C9-O11-C12 176°; C9-O11-C12-C13 88°; O11-C12-C13-N14 -60°; hydrogen bond N14-H···O10 2.06 Å | 0.02 |
| 3 | C1-C2-C4-C5 119°; C7-C8-C9-O10 -174°; C8-C9-O11-C12 -179°; C9-O11-C12-C13 -167°; O11-C12-C13-N14 10° | 0.58 |
| 4 | C1-C2-C4-C5 -119°; C7-C8-C9-O10 -4°; C8-C9-O11-C12 -180°; C9-O11-C12-C13 90°; O11-C12-C13-N14 5° | 1.23 |
| 5 | C1-C2-C4-C5 65°; C7-C8-C9-O10 5°; C8-C9-O11-C12 -180°; C9-O11-C12-C13 -85°; O11-C12-C13-N14 -11° | 1.77 |

## Cc1nc(Br)c([Si](C)(C)C/C=N\O)o1

| conformer | shape | ΔE (kJ/mol) |
| --- | --- | --- |
| 1 | C4-C6-Si7-C8 -178°; C6-Si7-C10-C11 -59°; Si7-C10-C11-N12 -91°; C11-N12-O13-H27 -177° | 0.00 |
| 2 | C4-C6-Si7-C8 179°; C6-Si7-C10-C11 177°; Si7-C10-C11-N12 91°; C11-N12-O13-H27 178° | 1.91 |
| 3 | C4-C6-Si7-C8 159°; C6-Si7-C10-C11 65°; Si7-C10-C11-N12 92°; C11-N12-O13-H27 178° | 2.37 |
| 4 | C4-C6-Si7-C8 -5°; C6-Si7-C10-C11 -62°; Si7-C10-C11-N12 -92°; C11-N12-O13-H27 -178° | 2.47 |
| 5 | C4-C6-Si7-C8 58°; C6-Si7-C10-C11 175°; Si7-C10-C11-N12 91°; C11-N12-O13-H27 177° | 3.22 |

## COC(=O)c1c(OC)cc2nc(O)ncc2c1F

| conformer | shape | ΔE (kJ/mol) |
| --- | --- | --- |
| 1 | C1-O2-C3-O4 -2°; O2-C3-C5-C6 121°; C5-C6-O7-C8 179°; N11-C12-O13-H26 180° | 0.00 |
| 2 | C1-O2-C3-O4 -2°; O2-C3-C5-C6 -69°; C5-C6-O7-C8 -180°; N11-C12-O13-H26 180° | 0.33 |
| 3 | C1-O2-C3-O4 2°; O2-C3-C5-C6 71°; C5-C6-O7-C8 179°; N11-C12-O13-H26 0° | 0.40 |
| 4 | C1-O2-C3-O4 1°; O2-C3-C5-C6 -127°; C5-C6-O7-C8 -108°; N11-C12-O13-H26 180° | 13.46 |

## C=C[C@@H](OC/C=C\c1ccc(N)cc1)C1CC1

| conformer | shape | ΔE (kJ/mol) |
| --- | --- | --- |
| 1 | C1-C2-C3-O4 123°; C2-C3-O4-C5 -69°; C3-O4-C5-C6 -177°; O4-C5-C6-C7 93°; C6-C7-C8-C9 149° | 0.00 |
| 2 | C1-C2-C3-O4 119°; C2-C3-O4-C5 -75°; C3-O4-C5-C6 -77°; O4-C5-C6-C7 113°; C6-C7-C8-C9 47° | 1.92 |
| 3 | C1-C2-C3-O4 0°; C2-C3-O4-C5 -169°; C3-O4-C5-C6 173°; O4-C5-C6-C7 97°; C6-C7-C8-C9 146° | 2.20 |
| 4 | C1-C2-C3-O4 121°; C2-C3-O4-C5 -72°; C3-O4-C5-C6 -179°; O4-C5-C6-C7 -149°; C6-C7-C8-C9 149° | 2.63 |
| 5 | C1-C2-C3-O4 132°; C2-C3-O4-C5 -75°; C3-O4-C5-C6 -73°; O4-C5-C6-C7 141°; C6-C7-C8-C9 142° | 6.73 |

## CCC[C@@H](C#N)COC

| conformer | shape | ΔE (kJ/mol) |
| --- | --- | --- |
| 1 | C1-C2-C3-C4 175°; C2-C3-C4-C5 -65°; C3-C4-C7-O8 56°; C4-C7-O8-C9 -179° | 0.00 |
| 2 | C1-C2-C3-C4 62°; C2-C3-C4-C5 59°; C3-C4-C7-O8 64°; C4-C7-O8-C9 -180° | 0.19 |
| 3 | C1-C2-C3-C4 179°; C2-C3-C4-C5 60°; C3-C4-C7-O8 172°; C4-C7-O8-C9 176° | 1.60 |
| 4 | C1-C2-C3-C4 -180°; C2-C3-C4-C5 62°; C3-C4-C7-O8 -58°; C4-C7-O8-C9 -176° | 1.70 |
| 5 | C1-C2-C3-C4 -180°; C2-C3-C4-C5 64°; C3-C4-C7-O8 61°; C4-C7-O8-C9 80° | 3.31 |

## C=C(/C=C/S(C)(=O)=O)c1ccccc1

| conformer | shape | ΔE (kJ/mol) |
| --- | --- | --- |
| 1 | C1-C2-C3-C4 173°; C3-C4-S5-C6 115°; C1-C2-C9-C10 126° | 0.00 |
| 2 | C1-C2-C3-C4 -40°; C3-C4-S5-C6 114°; C1-C2-C9-C10 -31° | 8.63 |
| 3 | C1-C2-C3-C4 36°; C3-C4-S5-C6 108°; C1-C2-C9-C10 31° | 8.77 |